Conformers of CN(/C=C/N)CP(C)C (calculated, gas phase, atoms numbered as in the SMILES, hydrogens last, machine-learned potential, ±0.1 kcal/mol)

conformer: shape | relative energy (kcal/mol)
- 1: C1-N2-C3-C4 -7°; C3-C4-N5-H15 -136°; C1-N2-C6-P7 74°; N2-C6-P7-C8 179° | 0.00
- 2: C1-N2-C3-C4 4°; C3-C4-N5-H15 -134°; C1-N2-C6-P7 -160°; N2-C6-P7-C8 177° | 0.35
- 3: C1-N2-C3-C4 -8°; C3-C4-N5-H15 -12°; C1-N2-C6-P7 108°; N2-C6-P7-C8 52° | 1.25
- 4: C1-N2-C3-C4 -5°; C3-C4-N5-H15 10°; C1-N2-C6-P7 109°; N2-C6-P7-C8 -49° | 1.45
- 5: C1-N2-C3-C4 149°; C3-C4-N5-H15 -131°; C1-N2-C6-P7 119°; N2-C6-P7-C8 -53° | 1.71